Computed conformers of COC(=O)/C(=C\[C@H]1CS[C@@H]1S)c1ccccc1C(C)(C)C (gas phase, atoms numbered as in the SMILES, hydrogens last, ±0.4 kJ/mol)

| conformer | shape | energy above the lowest (kJ/mol) |
| --- | --- | --- |
| 1 | C1-O2-C3-O4 -1°; O2-C3-C5-C6 159°; C5-C6-C7-C8 87°; S9-C10-S11-H30 -54°; C3-C5-C12-C13 92° | 0.00 |
| 2 | C1-O2-C3-O4 1°; O2-C3-C5-C6 -160°; C5-C6-C7-C8 140°; S9-C10-S11-H30 -65°; C3-C5-C12-C13 -92° | 0.23 |
| 3 | C1-O2-C3-O4 -1°; O2-C3-C5-C6 28°; C5-C6-C7-C8 137°; S9-C10-S11-H30 -56°; C3-C5-C12-C13 -89° | 7.42 |
| 4 | C1-O2-C3-O4 1°; O2-C3-C5-C6 -161°; C5-C6-C7-C8 174°; S9-C10-S11-H30 -30°; C3-C5-C12-C13 -91° | 9.75 |
| 5 | C1-O2-C3-O4 1°; O2-C3-C5-C6 -170°; C5-C6-C7-C8 73°; S9-C10-S11-H30 66°; C3-C5-C12-C13 -90° | 13.56 |